**Calculated geometry of CP(C)[C@H]1CCC[C@H]([C@@](C)(Br)C[N+](=O)[O-])CN1, C11H22BrN2O2P (isolated molecules, Å, at the energy minimum)**

Rotational constants (GHz): 0.528, 0.168, 0.150

39
CP(C)[C@H]1CCC[C@H]([C@@](C)(Br)C[N+](=O)[O-])CN1 C11H22BrN2O2P
H -0.96 -0.90 -5.15
P -1.53 0.15 -3.04
Br 2.55 1.00 2.68
H 3.09 -1.57 1.40
H -2.46 1.44 -4.85
H -1.17 0.40 2.38
H -2.65 2.31 -3.33
C -1.96 1.70 -3.92
H 2.96 -1.97 3.11
C 2.39 -1.78 2.20
N 0.38 -0.39 -1.27
C 1.44 -0.61 2.42
H 1.62 0.84 -0.13
H -0.07 -1.34 1.14
H -2.05 0.10 0.04
H -0.31 -1.11 -1.07
C -0.27 0.78 -1.83
C -1.55 1.02 0.38
H 1.46 -0.91 4.56
H -2.33 1.65 0.79
H 1.82 -2.67 1.95
H -0.06 1.63 1.79
H 0.10 0.10 3.99
O -1.34 -1.80 3.49
H 0.48 1.34 -2.41
C 0.73 -0.75 3.77
H 0.13 -1.42 -3.86
H 0.35 0.17 -4.62
H -1.64 2.37 -1.31
H -0.14 2.42 -0.43
C 1.21 -0.17 -0.09
C 0.47 -0.38 1.24
O 0.36 -3.03 4.07
C -0.58 0.70 1.52
H 2.06 -0.85 -0.14
H -1.07 2.29 -4.16
C -0.91 1.73 -0.80
C -0.39 -0.57 -4.29
N -0.16 -1.96 3.78